Conformers (calculated, gas phase, atoms numbered as in the SMILES, hydrogens last, ±0.004 eV)

N[C@H](C(=O)O)c1ccco1:

conformer	shape	energy above the lowest (eV)
1	H11-N1-C2-C3 96°; N1-C2-C3-O4 -170°; C2-C3-O5-H14 -2°; N1-C2-C6-C7 124°; hydrogen bond O5-H···N1 1.88 Å	0.000
2	H11-N1-C2-C3 147°; N1-C2-C3-O4 166°; C2-C3-O5-H14 3°; N1-C2-C6-C7 130°; hydrogen bond O5-H···N1 1.91 Å	0.002
3	H11-N1-C2-C3 -152°; N1-C2-C3-O4 -166°; C2-C3-O5-H14 -4°; N1-C2-C6-C7 -126°; hydrogen bond O5-H···N1 1.91 Å	0.017
4	H11-N1-C2-C3 72°; N1-C2-C3-O4 0°; C2-C3-O5-H14 -179°; N1-C2-C6-C7 -116°	0.033
5	H11-N1-C2-C3 54°; N1-C2-C3-O4 -27°; C2-C3-O5-H14 177°; N1-C2-C6-C7 92°	0.058

N[C@H](C(=O)O)c1ccncc1:

conformer	shape	energy above the lowest (eV)
1	H12-N1-C2-C3 37°; N1-C2-C3-O4 -28°; C2-C3-O5-H15 176°; N1-C2-C6-C7 -129°	0.000
2	H12-N1-C2-C3 -67°; N1-C2-C3-O4 142°; C2-C3-O5-H15 -177°; N1-C2-C6-C7 -6°	0.026
3	H12-N1-C2-C3 -149°; N1-C2-C3-O4 -167°; C2-C3-O5-H15 -3°; N1-C2-C6-C7 -94°; hydrogen bond O5-H···N1 1.91 Å	0.038
4	H12-N1-C2-C3 177°; N1-C2-C3-O4 144°; C2-C3-O5-H15 -178°; N1-C2-C6-C7 -167°	0.060
5	H12-N1-C2-C3 -56°; N1-C2-C3-O4 -133°; C2-C3-O5-H15 179°; N1-C2-C6-C7 -144°	0.080

N[C@H](Cl)C(=O)O:

conformer	shape	energy above the lowest (eV)
1	H7-N1-C2-Cl3 70°; N1-C2-C4-O5 29°; C2-C4-O6-H10 -177°	0.000
2	H7-N1-C2-Cl3 -62°; N1-C2-C4-O5 -136°; C2-C4-O6-H10 179°	0.041
3	H7-N1-C2-Cl3 47°; N1-C2-C4-O5 159°; C2-C4-O6-H10 5°; hydrogen bond O6-H···N1 1.99 Å	0.159
4	H7-N1-C2-Cl3 -132°; N1-C2-C4-O5 16°; C2-C4-O6-H10 -178°	0.160
5	H7-N1-C2-Cl3 61°; N1-C2-C4-O5 -90°; C2-C4-O6-H10 16°	0.215

N[C@H](NB(O)O)C(=O)O:

conformer	shape	energy above the lowest (eV)
1	H10-N1-C2-N3 -69°; N1-C2-N3-B4 77°; C2-N3-B4-O5 2°; N3-B4-O5-H14 177°; N3-B4-O6-H15 -2°	0.000
2	H10-N1-C2-N3 -62°; N1-C2-N3-B4 109°; C2-N3-B4-O5 0°; N3-B4-O5-H14 177°; N3-B4-O6-H15 179°	0.133
3	H10-N1-C2-N3 73°; N1-C2-N3-B4 -171°; C2-N3-B4-O5 -178°; N3-B4-O5-H14 -3°; N3-B4-O6-H15 177°	0.139

N[C@H](NCC(=O)O)C(=O)O:

conformer	shape	energy above the lowest (eV)
1	H11-N1-C2-N3 -87°; N1-C2-N3-C4 79°; C2-N3-C4-C5 66°; N3-C4-C5-O6 5°; C4-C5-O7-H17 -178°; hydrogen bond O10-H···N1 1.96 Å	0.000
2	H11-N1-C2-N3 137°; N1-C2-N3-C4 101°; C2-N3-C4-C5 81°; N3-C4-C5-O6 0°; C4-C5-O7-H17 -180°; hydrogen bond N1-H···O9 2.13 Å; hydrogen bond O10-H···O6 1.94 Å	0.040
3	H11-N1-C2-N3 71°; N1-C2-N3-C4 173°; C2-N3-C4-C5 86°; N3-C4-C5-O6 14°; C4-C5-O7-H17 -178°	0.066
4	H11-N1-C2-N3 -59°; N1-C2-N3-C4 171°; C2-N3-C4-C5 -76°; N3-C4-C5-O6 11°; C4-C5-O7-H17 -178°	0.112
5	H11-N1-C2-N3 -176°; N1-C2-N3-C4 173°; C2-N3-C4-C5 168°; N3-C4-C5-O6 -17°; C4-C5-O7-H17 177°	0.113